**Heats of reaction, calculated (gas phase, 298.15 K, ±1.5 to 4 kJ/mol)**

{"reaction": "CP(C)CSSCS(C)(=O)=O + hydrogen ([H][H]) → CP(C)CS + CS(=O)(=O)CS", "type": "cleavage of the disulfide with hydrogen", "delta_h_kj_per_mol": -15.6, "gibbs_energy_of_reaction_kj_per_mol": -36.7}
{"reaction": "CP(C)CSSCS(C)(=O)=O + chlorine (ClCl) → CP(CCl)CSSCS(C)(=O)=O + hydrogen chloride (Cl)", "type": "chlorination of a saturated carbon", "delta_h_kj_per_mol": -105.6, "gibbs_energy_of_reaction_kj_per_mol": -104.3}
{"reaction": "CP(C)CSSC[SiH3] + chlorine (ClCl) → CP(C)CSSC([SiH3])Cl + hydrogen chloride (Cl)", "type": "chlorination of a saturated carbon", "delta_h_kj_per_mol": -112.4, "gibbs_energy_of_reaction_kj_per_mol": -110.7}
{"reaction": "CP(C)CSSC[SiH3] + hydrogen ([H][H]) → CP(C)CS + [SiH3]CS", "type": "cleavage of the disulfide with hydrogen", "delta_h_kj_per_mol": -15.1, "gibbs_energy_of_reaction_kj_per_mol": -33.6}
{"reaction": "CP(C)CSSCc1ccc(N)cc1 + hydrogen ([H][H]) → CP(C)CS + Nc1ccc(CS)cc1", "type": "cleavage of the disulfide with hydrogen", "delta_h_kj_per_mol": -7.1, "gibbs_energy_of_reaction_kj_per_mol": -29.6}
{"reaction": "CP(C)CSSCc1ccc(N)cc1 + chlorine (ClCl) → CP(C)C(Cl)SSCc1ccc(N)cc1 + hydrogen chloride (Cl)", "type": "chlorination of a saturated carbon", "delta_h_kj_per_mol": -117.7, "gibbs_energy_of_reaction_kj_per_mol": -113.8}
{"reaction": "CS(=O)(=O)CSSCc1ccc([N+](=O)[O-])cc1 + chlorine (ClCl) → CS(=O)(=O)CSSCc1ccc([N+](=O)[O-])cc1Cl + hydrogen chloride (Cl)", "type": "chlorination of the aromatic ring", "delta_h_kj_per_mol": -111.1, "gibbs_energy_of_reaction_kj_per_mol": -109.0}
{"reaction": "CS(=O)(=O)CSSCc1ccc([N+](=O)[O-])cc1 + methane (C) → CSSCS(C)(=O)=O + Cc1ccc([N+](=O)[O-])cc1", "type": "exchange of groups with methane", "delta_h_kj_per_mol": 20.9, "gibbs_energy_of_reaction_kj_per_mol": 2.1}
{"reaction": "CS(=O)CSSCC(=O)O + chlorine (ClCl) → O=C(O)CSSCS(=O)CCl + hydrogen chloride (Cl)", "type": "chlorination of a saturated carbon", "delta_h_kj_per_mol": -110.5, "gibbs_energy_of_reaction_kj_per_mol": -108.3}
{"reaction": "CS(=O)CSSCC(=O)O + hydrogen ([H][H]) → CS(=O)CS + O=C(O)CS", "type": "cleavage of the disulfide with hydrogen", "delta_h_kj_per_mol": -18.8, "gibbs_energy_of_reaction_kj_per_mol": -40.8}
{"reaction": "CS(=O)CSSCc1ccco1 + nitric acid (O[N+](=O)[O-]) → CS(=O)CSSCc1occc1[N+](=O)[O-] + water (O)", "type": "nitration of the aromatic ring with nitric acid", "delta_h_kj_per_mol": -113.1, "gibbs_energy_of_reaction_kj_per_mol": -105.4}
{"reaction": "CS(=O)CSSCc1ccco1 + hydrogen ([H][H]) → CS(=O)CS + SCc1ccco1", "type": "cleavage of the disulfide with hydrogen", "delta_h_kj_per_mol": -16.4, "gibbs_energy_of_reaction_kj_per_mol": -35.5}
{"reaction": "CSCSSCC(F)F + methane (C) → CC(F)F + CSCSSC", "type": "exchange of groups with methane", "delta_h_kj_per_mol": 4.2, "gibbs_energy_of_reaction_kj_per_mol": -6.1}
{"reaction": "CSCSSCC(F)F + hydrogen ([H][H]) → CSCS + FC(F)CS", "type": "cleavage of the disulfide with hydrogen", "delta_h_kj_per_mol": -18.8, "gibbs_energy_of_reaction_kj_per_mol": -35.9}
{"reaction": "CSCSSCOc1ccccc1 + chlorine (ClCl) → CSCSSCOc1ccc(Cl)cc1 + hydrogen chloride (Cl)", "type": "chlorination of the aromatic ring", "delta_h_kj_per_mol": -115.9, "gibbs_energy_of_reaction_kj_per_mol": -112.0}
{"reaction": "CSCSSCOc1ccccc1 + chlorine (ClCl) → CSCSSCOc1cccc(Cl)c1 + hydrogen chloride (Cl)", "type": "chlorination of the aromatic ring", "delta_h_kj_per_mol": -119.1, "gibbs_energy_of_reaction_kj_per_mol": -116.2}
{"reaction": "dimethyl disulfide (CSSC) + hydrogen ([H][H]) → 2 methanethiol (CS)", "type": "cleavage of the disulfide with hydrogen", "delta_h_kj_per_mol": -19.6, "gibbs_energy_of_reaction_kj_per_mol": -34.6}
{"reaction": "dimethyl disulfide (CSSC) + chlorine (ClCl) → CSSCCl + hydrogen chloride (Cl)", "type": "chlorination of a saturated carbon", "delta_h_kj_per_mol": -114.1, "gibbs_energy_of_reaction_kj_per_mol": -113.4}
{"reaction": "CSSCB(O)O + chlorine (ClCl) → OB(O)CSSCCl + hydrogen chloride (Cl)", "type": "chlorination of a saturated carbon", "delta_h_kj_per_mol": -111.7, "gibbs_energy_of_reaction_kj_per_mol": -107.5}
{"reaction": "CSSCB(O)O + hydrogen ([H][H]) → methanethiol (CS) + OB(O)CS", "type": "cleavage of the disulfide with hydrogen", "delta_h_kj_per_mol": -18.2, "gibbs_energy_of_reaction_kj_per_mol": -32.8}
{"reaction": "CSSCBr + chlorine (ClCl) → ClCSSCBr + hydrogen chloride (Cl)", "type": "chlorination of a saturated carbon", "delta_h_kj_per_mol": -108.5, "gibbs_energy_of_reaction_kj_per_mol": -104.8}
{"reaction": "CSSCBr + ammonia (N) → CSSCN + hydrogen bromide (Br)", "type": "exchange of bromine for amino", "delta_h_kj_per_mol": 4.4, "gibbs_energy_of_reaction_kj_per_mol": 7.3}
{"reaction": "CSSCC(=O)O + methanol (CO) → COC(=O)CSSC + water (O)", "type": "esterification with methanol", "delta_h_kj_per_mol": -22.5, "gibbs_energy_of_reaction_kj_per_mol": -17.2}
{"reaction": "CSSCC(=O)O → dimethyl disulfide (CSSC) + carbon dioxide (O=C=O)", "type": "loss of carbon dioxide", "delta_h_kj_per_mol": -34.8, "gibbs_energy_of_reaction_kj_per_mol": -78.8}